## Proton affinities (calculated, isolated molecules, 298.15 K, machine-learned potential, ±2 kJ/mol)

### CP(C)CC(=O)C(=O)CCCl

ion formed: atom | proton affinity (kJ/mol)
C[PH+](C)CC(=O)C(=O)CCCl: P | 946.7
CP(C)CC(=[OH+])C(=O)CCCl: O | 838.6

### CN(C)c1cnc(-c2ccccc2)nc1

CN(C)c1cnc(-c2ccccc2)[nH+]c1: N | 958.7
C[NH+](C)c1cnc(-c2ccccc2)nc1: N | 905.0

### CC(=O)NCOC(=O)C(C)O

CC(=[OH+])NCOC(=O)C(C)O: O | 887.5

### [SiH3]CN=CC1CCC1

[SiH3]C[NH+]=CC1CCC1: N | 951.6

### CS(=O)(=O)COC(=O)OCCO

CS(=O)(=O)COC(=O)OCC[OH2+]: O | 861.6
CS(=O)(=O)COC(=[OH+])OCCO: O | 855.9
CS(=O)(=O)COC(=O)[OH+]CCO: O | 760.9

### CC(=O)NC=NOC(C)=O

CC(=O)NC=[NH+]OC(C)=O: N | 909.6
CC(=O)ON=CNC(C)=[OH+]: O | 887.7
CC(=O)NC=NOC(C)=[OH+]: O | 875.8
CC(=O)NC=N[OH+]C(C)=O: O | 764.8

### C#CC1C=CCCC1B(O)O

C#CC1C=CCCC1B(O)[OH2+]: O | 805.8